Bonds broken and formed (calculated, gas phase, 298.15 K, bond dissociation enthalpies in kJ/mol, machine-learned potential, ±1.8 kJ/mol)

O=NCCS + ClCl (chlorine) → Cl (hydrogen chloride) + O=NCC(S)Cl; broken H-C in O=NCCS 386, Cl-Cl in ClCl (chlorine) 242; formed H-Cl in Cl (hydrogen chloride) 431, C-Cl in O=NCC(S)Cl 308; ΔH 628 - 739 = -111 kJ/mol